Computed forces (kJ/mol/Å, ±0.9) and positions (Å), distorted molecules. Atoms in the order of the SMILES, hydrogens last

## N#CCc1cc(CF)on1

Energy above the relaxed shape: 23.4 kJ/mol

15
forces, positions
N 10.6 3.9 -7.2 -0.285 2.984 2.343
C -41.7 -83.5 33.3 -0.232 1.830 2.343
C 426.7 231.8 -295.4 -0.208 0.334 2.362
C -49.6 -17.7 81.8 -0.242 -0.162 0.918
C 4.6 11.3 18.4 0.418 0.282 -0.258
C -4.0 -5.3 1.3 -0.024 -0.577 -1.207
C 4.0 1.9 2.5 0.253 -0.715 -2.658
F -1.0 0.7 0.3 1.191 -1.711 -2.872
O -0.8 -5.2 -6.3 -0.878 -1.464 -0.667
N 3.4 -0.8 -16.9 -1.013 -1.193 0.684
H -260.6 -137.0 191.9 -0.943 -0.058 2.916
H -90.5 -0.4 -2.2 0.806 0.077 2.762
H 1.1 1.6 -1.0 1.094 1.109 -0.373
H -1.7 -0.7 -0.6 -0.653 -0.987 -3.195
H -0.3 -0.8 0.1 0.653 0.218 -3.048

## C=C/C=C(\CC(=O)O)C(=O)C(F)(F)F

Energy above the relaxed shape: 40.2 kJ/mol

21
forces, positions
C 8.6 -1.2 70.0 -2.491 -0.099 -2.291
C -113.0 97.3 98.4 -1.248 -0.208 -1.788
C -126.7 115.5 99.9 -0.928 0.317 -0.471
C -191.2 17.3 -42.4 0.290 0.345 0.127
C 256.6 -143.6 -167.8 1.472 -0.179 -0.479
C -25.9 171.8 -153.0 1.908 -1.533 0.152
O -32.9 -78.1 86.2 1.217 -2.183 0.862
O 11.5 -15.3 26.6 3.117 -1.882 -0.307
C -111.7 46.9 115.1 0.492 0.857 1.457
O 101.4 -6.7 14.8 1.557 0.923 2.003
C -56.8 200.6 -38.0 -0.720 1.355 2.304
F 74.0 -142.7 79.0 -1.283 2.484 1.667
F 25.7 4.2 26.1 -1.699 0.468 2.414
F -39.8 -62.8 -100.6 -0.334 1.775 3.518
H -8.8 -8.9 -57.8 -2.741 -0.528 -3.232
H 23.3 -8.8 -6.9 -3.299 0.360 -1.724
H 95.8 -74.1 -78.0 -0.482 -0.622 -2.360
H 121.5 -93.4 -95.4 -1.792 0.821 0.087
H -3.5 7.7 120.3 1.391 -0.343 -1.594
H -23.3 -8.2 6.6 2.333 0.494 -0.366
H 15.2 -17.7 -3.4 3.324 -2.717 0.128

## COC(=O)/C=C/CN

Energy above the relaxed shape: 118.7 kJ/mol

17
forces, positions
C 3.0 4.5 1.5 2.412 -1.438 2.037
O -13.1 8.2 -11.5 1.196 -1.277 1.302
C 22.9 30.4 -2.4 1.097 -0.105 0.647
O -11.8 -4.0 -4.6 1.954 0.742 0.674
C -2.3 -507.1 256.6 -0.183 -0.023 -0.085
C 485.7 871.8 -181.7 -0.626 0.902 -0.796
C -221.4 -87.2 -73.6 -1.739 1.270 -1.587
N -100.5 -16.2 -43.7 -2.726 0.207 -1.583
H -1.4 -0.5 -0.6 2.344 -2.412 2.507
H 0.2 -0.2 -0.6 3.267 -1.394 1.367
H -0.8 -1.1 -1.0 2.509 -0.655 2.785
H 22.6 -59.1 42.5 -0.848 -0.872 -0.013
H -220.9 -236.9 1.5 0.247 1.868 -0.816
H 19.2 -2.9 10.5 -1.461 1.479 -2.622
H 18.5 -2.4 11.7 -2.218 2.185 -1.229
H 0.7 1.7 -3.8 -3.042 0.015 -0.642
H -0.8 1.1 -0.8 -2.328 -0.650 -1.942

## CP(C)/C=C/[C@@H](O)c1ccc(Cl)cc1

Energy above the relaxed shape: 220.3 kJ/mol

28
forces, positions
C 133.6 -199.5 664.9 1.324 1.171 -3.234
P -253.4 164.7 270.1 0.249 -0.301 -3.203
C 254.4 -371.9 62.7 1.198 -1.464 -4.033
C 304.3 27.3 -323.5 0.562 -0.750 -1.417
C -227.4 -72.6 419.2 -0.371 -0.909 -0.568
C 25.7 232.4 -151.0 -0.163 -1.285 0.941
O -45.3 -69.9 258.5 1.245 -1.441 1.071
C -257.3 -778.8 -88.5 -0.700 -0.122 1.870
C 571.8 777.2 -91.0 -0.129 1.006 1.873
C -335.9 -116.5 180.9 -0.504 2.080 2.683
C 132.0 -124.1 -176.7 -1.680 1.862 3.510
Cl -23.3 40.9 38.6 -2.292 3.127 4.465
C 359.7 94.1 -183.6 -2.349 0.596 3.472
C 75.5 263.4 -27.0 -1.809 -0.428 2.691
H -33.0 -90.2 -41.3 1.058 2.019 -2.558
H 46.6 241.6 -630.3 1.369 1.504 -4.124
H -88.4 32.5 -48.0 2.360 0.861 -2.891
H -1.7 187.0 -3.2 0.850 -2.565 -4.006
H 8.6 27.0 -151.4 1.317 -1.174 -5.033
H -55.6 17.9 -33.9 2.230 -1.541 -3.597
H -31.5 -1.3 -12.1 1.610 -0.901 -1.121
H -98.2 0.8 -37.8 -1.381 -0.705 -0.805
H -12.0 -55.7 4.0 -0.717 -2.175 1.183
H 41.1 30.1 -172.6 1.330 -1.636 2.052
H -200.0 -130.8 81.0 0.834 1.310 1.259
H 56.4 40.3 -14.7 -0.085 3.055 2.696
H -279.7 -32.6 199.5 -3.166 0.403 4.015
H -66.8 -133.4 7.4 -2.267 -1.360 2.612